**Isomers, computed (isolated molecules, 298.15 K)**

**C9H7N3O (±1 kJ/mol)**

isomer	relative enthalpy (kJ/mol)
O/N=C\c1ccc2ccnnc2c1	12.7
O/N=C/c1ccc2ccnnc2c1	0.0

**C12H18OSi (±1 kJ/mol)**

isomer	relative enthalpy (kJ/mol)
C[Si](C)(C)/C=C\c1cccc(CO)c1	11.9
C[Si](C)(C)/C=C/c1cccc(CO)c1	0.0

**C5H8Br2O (±1.5 kJ/mol)**

isomer	relative enthalpy (kJ/mol)
Br[C@@H]1CCC[C@@H](Br)O1	15.1
CC(=O)CCC(Br)Br	7.0
CC(=O)[C@@H](Br)CCBr	0.0

**C8H9FO (±0.8 kJ/mol)**

isomer	relative enthalpy (kJ/mol)
C#C[C@@H]1C[C@H](F)CCC1=O	5.5
C#C[C@@H]1C[C@@H](F)CCC1=O	0.0

**C5H11NOS2 (±0.8 kJ/mol)**

isomer	relative enthalpy (kJ/mol)
CN(/C=C\S)C[S@@](C)=O	9.1
CN(/C=C/S)C[S@@](C)=O	0.0

**C3H6BNO4 (±0.8 kJ/mol)**

isomer	relative enthalpy (kJ/mol)
CC(=O)O/N=C\B(O)O	3.1
CC(=O)O/N=C/B(O)O	0.0

**C10H12ClN (±0.9 kJ/mol)**

isomer	relative enthalpy (kJ/mol)
Cl[C@@H]1CC[C@@H](c2ccncc2)C1	0.6
Cl[C@@H]1CC[C@H](c2ccncc2)C1	0.0

**C8H14OS (±1.9 kJ/mol)**

isomer	relative enthalpy (kJ/mol)
C1CC[C@@H]2COC[C@@H]2SC1	32.2
C1CO[C@@H]2SCCC[C@@H]2C1	0.0